Computed tautomeric equilibria (gas phase, 298.15 K, ±1.7 kJ/mol)

tautomer A              tautomer B              ΔH (A to B) (kJ/mol)  ΔG (A to B) (kJ/mol)
[O-][N+](O)=C1COC(F)C1  O=[N+]([O-])C1COC(F)C1  -47.2                 -46.0
C=CCN=CCC(=C)O          C=CCN=CCC(C)=O          -37.7                 -43.5
C=CCNC=CC(=C)O          C=CCN=CCC(C)=O          -44.2                 -48.3
C=CCNC=CC(C)=O          C=CCN=CCC(C)=O          35.0                  32.2
C=CCN=CC=C(C)O          C=CCN=CCC(C)=O          17.0                  10.5
NNC1OCNC1=CO            NNC1OCNC1C=O            -28.1                 -28.7